Conformers, calculated (isolated molecules, atoms numbered as in the SMILES, hydrogens last, ±0.004 eV)

NCC(=O)Nc1ccc(C(N)=O)cc1S:

conformer: shape | ΔE (eV)
1: H16-N1-C2-C3 -88°; N1-C2-C3-O4 169°; C2-C3-N5-C6 179°; C3-N5-C6-C7 -3°; C8-C9-C10-N11 164°; hydrogen bond N5-H···N1 2.10 Å | 0.000
2: H16-N1-C2-C3 91°; N1-C2-C3-O4 -166°; C2-C3-N5-C6 176°; C3-N5-C6-C7 0°; C8-C9-C10-N11 -163°; hydrogen bond N5-H···N1 2.12 Å | 0.002
3: H16-N1-C2-C3 152°; N1-C2-C3-O4 173°; C2-C3-N5-C6 -172°; C3-N5-C6-C7 124°; C8-C9-C10-N11 -162°; hydrogen bond N5-H···N1 2.10 Å | 0.062
4: H16-N1-C2-C3 58°; N1-C2-C3-O4 0°; C2-C3-N5-C6 -176°; C3-N5-C6-C7 -4°; C8-C9-C10-N11 16° | 0.075
5: H16-N1-C2-C3 -148°; N1-C2-C3-O4 -162°; C2-C3-N5-C6 -176°; C3-N5-C6-C7 124°; C8-C9-C10-N11 166°; hydrogen bond N5-H···N1 2.10 Å | 0.078

N/C=C/C=N/c1ccc([N+](=O)[O-])cc1:

1: H15-N1-C2-C3 160°; C2-C3-C4-N5 179°; C4-N5-C6-C7 93°; C8-C9-N10-O11 -1° | 0.000
2: H15-N1-C2-C3 -163°; C2-C3-C4-N5 5°; C4-N5-C6-C7 -138°; C8-C9-N10-O11 -179° | 0.029

N/C=C/C=N\c1ccc([N+](=O)[O-])cc1:

1: H15-N1-C2-C3 -14°; C2-C3-C4-N5 -179°; C4-N5-C6-C7 -79°; C8-C9-N10-O11 179° | 0.000
2: H15-N1-C2-C3 -162°; C2-C3-C4-N5 -180°; C4-N5-C6-C7 92°; C8-C9-N10-O11 -1° | 0.001
3: H15-N1-C2-C3 -14°; C2-C3-C4-N5 -180°; C4-N5-C6-C7 -112°; C8-C9-N10-O11 179° | 0.002
4: H15-N1-C2-C3 -166°; C2-C3-C4-N5 -1°; C4-N5-C6-C7 -92°; C8-C9-N10-O11 -180° | 0.153